Deprotonation enthalpies of O=C1CC(Cc2ccccc2)CN1F (calculated, gas phase, 298.15 K, machine-learned potential, ±2 kJ/mol):

ion formed,atom,deprotonation enthalpy (kJ/mol)
O=C1[CH-]C(Cc2ccccc2)CN1F,C,1493.8